# Calculated conformers (gas phase, atoms numbered as in the SMILES, hydrogens last, machine-learned potential, ±0.004 eV)

## C=C(Cl)CO/C=C\c1ccccc1

| conformer | shape | ΔE (eV) |
| --- | --- | --- |
| 1 | C1-C2-C4-O5 2°; C2-C4-O5-C6 81°; C4-O5-C6-C7 -161°; C6-C7-C8-C9 174° | 0.000 |
| 2 | C1-C2-C4-O5 -3°; C2-C4-O5-C6 -80°; C4-O5-C6-C7 168°; C6-C7-C8-C9 2° | 0.001 |
| 3 | C1-C2-C4-O5 4°; C2-C4-O5-C6 -170°; C4-O5-C6-C7 -174°; C6-C7-C8-C9 -173° | 0.052 |
| 4 | C1-C2-C4-O5 3°; C2-C4-O5-C6 -176°; C4-O5-C6-C7 -178°; C6-C7-C8-C9 5° | 0.055 |

## C=C(F)CO/C=C/CC(C)=O

| conformer | shape | ΔE (eV) |
| --- | --- | --- |
| 1 | C1-C2-C4-O5 -1°; C2-C4-O5-C6 178°; C4-O5-C6-C7 1°; C6-C7-C8-C9 125°; C7-C8-C9-C10 -169° | 0.000 |
| 2 | C1-C2-C4-O5 116°; C2-C4-O5-C6 175°; C4-O5-C6-C7 3°; C6-C7-C8-C9 127°; C7-C8-C9-C10 -166° | 0.025 |
| 3 | C1-C2-C4-O5 116°; C2-C4-O5-C6 177°; C4-O5-C6-C7 2°; C6-C7-C8-C9 116°; C7-C8-C9-C10 -86° | 0.028 |
| 4 | C1-C2-C4-O5 116°; C2-C4-O5-C6 178°; C4-O5-C6-C7 1°; C6-C7-C8-C9 -115°; C7-C8-C9-C10 88° | 0.029 |
| 5 | C1-C2-C4-O5 5°; C2-C4-O5-C6 82°; C4-O5-C6-C7 -5°; C6-C7-C8-C9 117°; C7-C8-C9-C10 -80° | 0.035 |

## C=C(F)CO/C=C\CC(C)=O

| conformer | shape | ΔE (eV) |
| --- | --- | --- |
| 1 | C1-C2-C4-O5 1°; C2-C4-O5-C6 78°; C4-O5-C6-C7 -168°; C6-C7-C8-C9 -101°; C7-C8-C9-C10 81° | 0.000 |
| 2 | C1-C2-C4-O5 0°; C2-C4-O5-C6 80°; C4-O5-C6-C7 171°; C6-C7-C8-C9 102°; C7-C8-C9-C10 -83° | 0.010 |
| 3 | C1-C2-C4-O5 6°; C2-C4-O5-C6 82°; C4-O5-C6-C7 -161°; C6-C7-C8-C9 105°; C7-C8-C9-C10 86° | 0.018 |
| 4 | C1-C2-C4-O5 118°; C2-C4-O5-C6 -72°; C4-O5-C6-C7 158°; C6-C7-C8-C9 100°; C7-C8-C9-C10 -82° | 0.022 |